## Vibrations (calculated, isolated molecules, harmonic)

### CS[C@@H]1OCC[C@@H]2OCC[C@H](OCCC(C)=O)S[C@@H]21, C13H22O4S2

Vibrational wavenumbers, cm⁻¹: 19, 28, 30, 54, 69, 75, 92, 111, 126, 133, 144, 159, 174, 192, 205, 213, 242, 277, 306, 324, 332, 368, 377, 394, 446, 470, 474, 489, 550, 550, 601, 609, 649, 684, 737, 766, 773, 824, 854, 878, 882, 904, 924, 948, 955, 970, 973, 977, 1006, 1030, 1033, 1068, 1072, 1094, 1107, 1122, 1125, 1148, 1155, 1179, 1191, 1201, 1205, 1225, 1229, 1256, 1267, 1289, 1301, 1309, 1313, 1321, 1336, 1343, 1351, 1359, 1360, 1378, 1396, 1402, 1406, 1410, 1418, 1444, 1468, 1471, 1477, 1478, 1484, 1487, 1494, 1508, 1512, 1529, 1772, 2940, 2954, 2969, 2983, 3011, 3028, 3033, 3039, 3045, 3046, 3051, 3059, 3072, 3087, 3092, 3102, 3112, 3115, 3122, 3135, 3151, 3164
Zero-point energy: 216.1 kcal/mol
Entropy at 298.15 K (vibrations below 60 cm^-1 counted as 60): 629.0 J/(mol K)
Rotational constants (GHz): 0.445, 0.173, 0.134

### CS[C@@H]1OCC[C@@H]2OCC[C@H](OCCC(C)=O)S[C@H]21, C13H22O4S2

Vibrational wavenumbers, cm⁻¹: 1, 11, 30, 37, 54, 58, 76, 124, 150, 154, 156, 164, 170, 202, 240, 247, 269, 300, 317, 348, 361, 376, 381, 398, 430, 449, 492, 499, 513, 527, 550, 580, 621, 682, 740, 782, 794, 821, 844, 857, 890, 932, 938, 960, 964, 978, 981, 994, 1003, 1018, 1037, 1069, 1092, 1098, 1108, 1113, 1122, 1128, 1135, 1162, 1176, 1206, 1208, 1210, 1242, 1256, 1260, 1272, 1281, 1308, 1317, 1331, 1337, 1345, 1354, 1368, 1371, 1382, 1385, 1396, 1397, 1408, 1420, 1423, 1469, 1472, 1473, 1478, 1484, 1485, 1494, 1496, 1510, 1524, 1775, 2960, 2974, 2989, 3007, 3020, 3036, 3039, 3049, 3050, 3055, 3060, 3062, 3081, 3096, 3104, 3109, 3110, 3119, 3119, 3139, 3160, 3163
Zero-point energy: 216.4 kcal/mol
Entropy at 298.15 K (vibrations below 60 cm^-1 counted as 60): 623.6 J/(mol K)
Rotational constants (GHz): 0.417, 0.215, 0.168

### CS[C@@H]1OCC[C@H]2OCC[C@@H](OCCC(C)=O)S[C@H]21, C13H22O4S2

Vibrational wavenumbers, cm⁻¹: 17, 39, 42, 52, 63, 85, 91, 120, 134, 150, 163, 167, 178, 203, 222, 237, 242, 288, 314, 336, 340, 373, 387, 397, 450, 473, 507, 517, 529, 536, 597, 622, 649, 674, 742, 781, 783, 816, 836, 854, 882, 921, 935, 943, 953, 974, 978, 981, 986, 1022, 1032, 1060, 1071, 1094, 1103, 1109, 1119, 1127, 1132, 1137, 1176, 1208, 1211, 1241, 1257, 1266, 1270, 1272, 1288, 1308, 1324, 1329, 1335, 1344, 1352, 1365, 1366, 1379, 1386, 1394, 1399, 1408, 1423, 1426, 1469, 1471, 1479, 1479, 1480, 1484, 1496, 1497, 1518, 1523, 1776, 3000, 3007, 3014, 3017, 3022, 3027, 3037, 3042, 3049, 3057, 3062, 3082, 3095, 3102, 3108, 3113, 3122, 3126, 3129, 3131, 3155, 3162
Zero-point energy: 216.8 kcal/mol
Entropy at 298.15 K (vibrations below 60 cm^-1 counted as 60): 618.9 J/(mol K)
Rotational constants (GHz): 0.471, 0.234, 0.193

### CS[C@@H]1OCS[C@@H]2CC[C@@H]2C[C@@H]1[Si](C)(C)C, C12H24OS2Si

Vibrational wavenumbers, cm⁻¹: 25, 53, 68, 90, 107, 122, 136, 147, 168, 175, 182, 188, 194, 199, 204, 222, 230, 234, 244, 263, 288, 304, 333, 376, 457, 464, 496, 597, 616, 650, 680, 683, 690, 696, 706, 730, 744, 760, 775, 783, 835, 860, 865, 873, 888, 894, 905, 952, 964, 970, 975, 988, 1011, 1041, 1068, 1079, 1089, 1117, 1124, 1176, 1206, 1213, 1242, 1265, 1270, 1274, 1283, 1285, 1287, 1288, 1294, 1306, 1334, 1341, 1349, 1352, 1391, 1395, 1454, 1458, 1462, 1465, 1466, 1470, 1476, 1478, 1482, 1484, 1494, 1502, 3000, 3020, 3023, 3024, 3026, 3028, 3029, 3031, 3040, 3057, 3061, 3070, 3075, 3100, 3102, 3110, 3114, 3116, 3121, 3127, 3128, 3130, 3131, 3147
Zero-point energy: 213.9 kcal/mol
Entropy at 298.15 K (vibrations below 60 cm^-1 counted as 60): 602.9 J/(mol K)
Rotational constants (GHz): 0.508, 0.308, 0.237

### CS[C@@H]1OCS[C@@H]2CC[C@H]2C[C@H]1[Si](C)(C)C, C12H24OS2Si

Vibrational wavenumbers, cm⁻¹: 33, 48, 65, 104, 112, 121, 132, 141, 146, 160, 176, 177, 183, 195, 200, 215, 230, 247, 258, 267, 295, 306, 333, 372, 417, 453, 493, 518, 600, 630, 681, 694, 696, 709, 717, 738, 754, 766, 770, 792, 826, 858, 862, 872, 887, 903, 929, 947, 966, 978, 979, 988, 1000, 1036, 1075, 1084, 1110, 1115, 1132, 1168, 1189, 1221, 1248, 1252, 1257, 1267, 1271, 1282, 1284, 1292, 1298, 1307, 1325, 1344, 1349, 1352, 1376, 1392, 1457, 1462, 1464, 1469, 1472, 1475, 1480, 1482, 1485, 1496, 1499, 1504, 2980, 3000, 3018, 3024, 3026, 3026, 3032, 3036, 3052, 3054, 3056, 3067, 3080, 3098, 3102, 3102, 3103, 3116, 3118, 3120, 3133, 3136, 3146, 3154
Zero-point energy: 213.7 kcal/mol
Entropy at 298.15 K (vibrations below 60 cm^-1 counted as 60): 606.6 J/(mol K)
Rotational constants (GHz): 0.549, 0.289, 0.212

### CS[C@@H]1S[C@@]2(Br)C[C@@H](C(N)=O)[C@H](O)C[C@@]12O, C9H14BrNO3S2

Vibrational wavenumbers, cm⁻¹: 44, 53, 67, 73, 99, 114, 163, 185, 189, 208, 220, 233, 250, 274, 295, 331, 363, 373, 398, 407, 416, 445, 477, 518, 538, 549, 585, 607, 639, 698, 708, 735, 742, 766, 824, 834, 885, 902, 977, 980, 991, 998, 1014, 1073, 1082, 1111, 1122, 1144, 1153, 1180, 1182, 1207, 1240, 1249, 1286, 1291, 1311, 1344, 1356, 1362, 1381, 1413, 1416, 1452, 1474, 1475, 1491, 1498, 1630, 1763, 3034, 3040, 3059, 3067, 3072, 3078, 3115, 3130, 3139, 3150, 3567, 3717, 3723, 3763
Zero-point energy: 146.5 kcal/mol
Entropy at 298.15 K (vibrations below 60 cm^-1 counted as 60): 554.8 J/(mol K)
Rotational constants (GHz): 0.593, 0.245, 0.217